Geometry of Cc1cc([N+](=O)[O-])nn1Cn1nnnc1C(=O)CC(C)C, C11H15N7O3, calculated (isolated molecules, Å, at the energy minimum):

Rotational constants (GHz): 0.379, 0.269, 0.184

36
Cc1cc([N+](=O)[O-])nn1Cn1nnnc1C(=O)CC(C)C
C 3.6309 2.5678 0.3059
C 2.2154 2.3847 0.7272
C 1.5834 2.6454 1.9212
C 0.2620 2.2337 1.6959
N -0.8251 2.2872 2.6509
O -0.5418 2.7365 3.7546
O -1.9213 1.8871 2.3023
N 0.0496 1.7598 0.4846
N 1.2540 1.8752 -0.1007
C 1.4224 1.3155 -1.4130
N 1.6092 -0.1210 -1.3369
N 2.7865 -0.6253 -0.9337
N 2.6216 -1.8990 -0.8014
N 1.3456 -2.2503 -1.0919
C 0.7254 -1.1350 -1.4171
C -0.6898 -1.0231 -1.8842
O -1.0311 -0.0363 -2.5015
C -1.5881 -2.1648 -1.5323
C -1.9548 -2.1618 -0.0370
C -2.6827 -0.8817 0.3527
C -2.8016 -3.3903 0.2668
H 3.7109 3.2687 -0.5250
H 4.2019 2.9678 1.1386
H 4.0731 1.6190 0.0046
H 1.9986 3.0662 2.8172
H 2.3047 1.7443 -1.8762
H 0.5304 1.5014 -2.0001
H -2.4891 -2.0737 -2.1387
H -1.0754 -3.0978 -1.7721
H -1.0263 -2.2338 0.5361
H -3.5983 -0.7736 -0.2321
H -2.9583 -0.9057 1.4064
H -2.0752 0.0091 0.1962
H -3.7323 -3.3593 -0.3024
H -2.2761 -4.3099 0.0104
H -3.0582 -3.4269 1.3247